# Vibrations (calculated, gas phase, harmonic)

## C=Cc1cccnc1C(=O)O, C8H7NO2

Frequencies (harmonic, cm-1): 62, 95, 120, 199, 258, 271, 381, 394, 442, 475, 564, 601, 652, 675, 712, 761, 778, 827, 839, 853, 944, 968, 1006, 1017, 1048, 1091, 1107, 1160, 1202, 1250, 1305, 1316, 1329, 1410, 1452, 1473, 1498, 1612, 1631, 1674, 1827, 3151, 3190, 3199, 3217, 3225, 3248, 3571
Zero-point energy: 359.4 kJ/mol
Entropy at 298.15 K (vibrations below 60 cm^-1 counted as 60): 396.8 J/(mol K)
Rotational constants (GHz): 1.417, 1.209, 0.659

## C=Cc1cccnc1C(=O)OC, C9H9NO2

Frequencies (harmonic, cm-1): 37, 78, 93, 135, 160, 167, 234, 249, 327, 357, 390, 435, 458, 566, 587, 671, 682, 738, 800, 824, 837, 862, 942, 967, 1004, 1010, 1036, 1048, 1089, 1113, 1165, 1184, 1205, 1231, 1270, 1307, 1321, 1347, 1442, 1469, 1485, 1492, 1497, 1506, 1605, 1631, 1675, 1776, 3067, 3149, 3150, 3180, 3184, 3194, 3212, 3217, 3245
Zero-point energy: 431.3 kJ/mol
Entropy at 298.15 K (vibrations below 60 cm^-1 counted as 60): 435.6 J/(mol K)
Rotational constants (GHz): 1.378, 0.782, 0.528

## C=Cc1cccnc1CO, C8H9NO

Frequencies (harmonic, cm-1): 76, 94, 148, 192, 240, 268, 386, 419, 464, 490, 510, 596, 625, 677, 749, 776, 824, 854, 941, 963, 993, 1016, 1038, 1051, 1094, 1099, 1134, 1187, 1244, 1274, 1283, 1305, 1335, 1346, 1435, 1467, 1488, 1498, 1517, 1619, 1635, 1679, 3001, 3032, 3152, 3170, 3184, 3190, 3214, 3246, 3674
Zero-point energy: 406.1 kJ/mol
Entropy at 298.15 K (vibrations below 60 cm^-1 counted as 60): 390.0 J/(mol K)
Rotational constants (GHz): 1.735, 1.297, 0.752

## C=Cc1ncccc1C(N)=O, C8H8N2O

Frequencies (harmonic, cm-1): 45, 89, 112, 186, 237, 259, 306, 356, 375, 436, 470, 545, 575, 608, 625, 655, 726, 763, 813, 840, 846, 966, 982, 1006, 1026, 1037, 1090, 1098, 1108, 1163, 1212, 1270, 1305, 1335, 1386, 1432, 1473, 1489, 1600, 1627, 1632, 1678, 1752, 3160, 3172, 3199, 3203, 3217, 3259, 3598, 3736
Zero-point energy: 389.2 kJ/mol
Entropy at 298.15 K (vibrations below 60 cm^-1 counted as 60): 407.9 J/(mol K)
Rotational constants (GHz): 1.438, 1.150, 0.669